Heart of single atoms of H, H20, calculated

Start (Å):
H -0.11 1.23 -0.04
H 0.56 2.45 0.03
H 1.53 3.03 -0.08
H 2.86 2.91 -0.02
H 3.93 2.15 0.06
H 4.12 0.90 0.02
H 3.74 -0.27 -0.02
H 2.89 -1.20 0.03
H 2.10 -2.04 0.08
H 1.03 -2.82 0.06
H 0.28 -3.86 -0.04
H -1.06 -2.91 0.03
H -2.11 -2.04 0.02
H -2.88 -1.12 -0.06
H -3.76 -0.20 0.04
H -4.12 0.93 -0.03
H -3.74 2.15 -0.02
H -2.90 3.02 -0.03
H -1.64 2.96 0.02
H -0.63 2.46 -0.03

Relaxed: 10 H2 (hydrogen)
Energy released: 450 kcal/mol, ±2%

Ladder of single atoms of Cl, Na and O, NaCl7O8

Start (Å):
Cl -0.02 1.78 -0.02
Cl -0.02 3.83 0.02
Cl 0.02 5.56 0.05
Cl 0.07 7.33 -0.06
Cl -0.01 9.29 -0.05
Cl 0.07 11.10 0.12
O 3.89 -0.14 0.01
O 3.88 1.84 -0.04
O 3.89 3.77 -0.02
O 3.92 5.60 0.03
O 3.86 7.48 -0.00
O 3.90 9.43 0.03
O 3.91 11.15 -0.09
Na 1.89 2.03 0.18
Cl 2.02 5.85 -0.02
O 1.88 9.53 -0.08

Relaxed: NaCl4O3, Cl3O and 2 O2 (oxygen)
Energy released: 2651 kJ/mol, ±2%

Heated to 2200 K, 1.5 ps at each temperature: NaCl3O, Cl2 (chlorine), 3 O2 (oxygen), ClO and Cl

Spring of single atoms of Be and O, Be12O13

Start (Å):
O (2.30, -0.16, -0.00); Be (1.86, 1.28, 0.22); O (0.70, 2.08, 0.66); Be (-0.76, 2.13, 0.95); O (-1.97, 1.19, 1.25); Be (-2.28, -0.15, 1.63); O (-1.63, -1.49, 1.80); Be (-0.42, -2.28, 2.00); O (0.96, -2.06, 2.46); Be (1.98, -1.05, 2.78); O (2.30, 0.36, 3.05); Be (1.52, 1.64, 3.51); O (0.20, 2.21, 3.59); Be (-1.24, 1.98, 3.87); O (-2.11, 0.98, 4.14); Be (-2.24, -0.61, 4.62); O (-1.35, -1.75, 4.96); Be (-0.03, -2.34, 5.16); O (1.32, -1.75, 5.46); Be (2.10, -0.74, 5.86); O (2.12, 0.74, 6.12); Be (1.28, 1.98, 6.42); O (-0.20, 2.17, 6.70); Be (-1.52, 1.59, 7.12); O (-2.34, 0.47, 7.37)

Relaxed: Be12O13
Energy released: 302 kcal/mol, ±2%

Wheel of single atoms of N, N26

Start (Å):
N (3.66, 1.36, 0.04); N (2.86, 2.45, -0.03); N (2.10, 3.46, 0.11); N (0.70, 3.69, 0.05); N (-0.66, 3.77, 0.01); N (-1.95, 3.46, -0.13); N (-2.87, 2.28, 0.02); N (-3.47, 1.33, -0.06); N (-3.93, 0.02, -0.07); N (-3.47, -1.42, -0.03); N (-2.92, -2.41, 0.02); N (-1.97, -3.39, -0.05); N (-0.67, -3.70, 0.09); N (0.62, -3.80, -0.10); N (2.03, -3.32, -0.06); N (2.99, -2.50, 0.01); N (3.62, -1.33, -0.05); N (-2.71, 0.03, 0.03); N (-1.32, 0.02, 0.01); N (-0.01, -0.05, -0.09); N (1.27, 0.03, -0.08); N (2.64, -0.01, -0.03); N (-0.02, -2.71, 0.01); N (-0.04, -1.25, 0.09); N (0.10, 1.29, 0.15); N (0.04, 2.63, -0.03)

Relaxed: N6, 2 N3 and 7 N2 (nitrogen)
Energy released: 78.2 eV, ±2%

Relaxed positions (Å):
N 5.19 4.81 -1.09
N 4.23 4.67 -0.50
N 3.26 4.53 0.26
N 2.08 4.52 -0.57
N -1.84 5.83 -0.89
N -2.11 6.82 -0.49
N -4.11 3.28 0.86
N -4.45 4.32 0.71
N -4.45 0.05 0.42
N -4.10 -4.02 0.62
N -3.55 -3.07 0.70
N -1.97 -6.74 0.16
N -1.70 -7.67 -0.37
N 1.65 -6.62 -0.65
N 2.66 -7.04 -0.65
N 3.38 -3.40 -0.64
N 3.25 -2.32 -0.56
N -3.30 0.22 0.61
N -2.15 0.42 0.80
N 0.54 -0.57 -0.34
N 1.23 0.35 -0.10
N 1.92 1.27 0.15
N -0.46 -3.76 -0.13
N 0.13 -3.76 0.79
N 0.17 3.73 0.60
N 1.12 4.09 0.11

Heated to 2200 K, 1.5 ps at each temperature: 2 N3 and 10 N2